# Bonds broken and formed (calculated, isolated molecules, 298.15 K, bond dissociation enthalpies in kcal/mol, ±0.7 kcal/mol)

CN(C)C(=O)CCC(=O)c1ccc(C#N)cc1 + N (ammonia) -> N#Cc1ccc(N)cc1 + CN(C)C(=O)CCC=O: ΔH 10.0 kcal/mol
  broken: C-C in CN(C)C(=O)CCC(=O)c1ccc(C#N)cc1 99.0, N-H in N (ammonia) 107.2
  formed: C-N in N#Cc1ccc(N)cc1 106.1, C-H in CN(C)C(=O)CCC=O 90.1